Computed proton affinities (gas phase, 298.15 K, from a machine-learned potential, ±2 kJ/mol)

CC(=O)NC=C(C)O:

ion formed	atom	proton affinity (kJ/mol)
CC(=[OH+])NC=C(C)O	O	906.6

CC(=O)NC=C(O)CF:

ion formed	atom	proton affinity (kJ/mol)
CC(=[OH+])NC=C(O)CF	O	886.4

CC(=O)NCC(O)=CO:

ion formed	atom	proton affinity (kJ/mol)
CC(=[OH+])NCC(O)=CO	O	908.1